Reaction enthalpies from bond strengths, calculated (isolated molecules, 298.15 K, bond dissociation enthalpies in kJ/mol, ±2 kJ/mol)

COc1cnc(C(C)C)nc1 + ClCl -> CC(C)Cl + COc1cnc(Cl)nc1
Broken: C-C in COc1cnc(C(C)C)nc1 423.2, Cl-Cl in ClCl 242.0
Formed: C-Cl in CC(C)Cl 356.8, C-Cl in COc1cnc(Cl)nc1 393.3
ΔH = 665.2 - 750.1 = -84.9 kJ/mol